# Calculated effects of one substituent (gas phase, 298.15 K, ±2 kJ/mol)

## Bond dissociation enthalpy

substituent       molecule              product                       bond dissociation enthalpy (kJ/mol)
aminomethyl       NCCC(=O)C(O)O         NCCC(=O)[C](O)O + [H]         303
trifluoromethoxy  O=C(COC(F)(F)F)C(O)O  O=C(COC(F)(F)F)[C](O)O + [H]  323
propynyl          CC#CCC(=O)C(O)O       CC#CCC(=O)[C](O)O + [H]       329
acetoxy           CC(=O)OCC(=O)C(O)O    CC(=O)OCC(=O)[C](O)O + [H]    304
4-pyridyl         O=C(Cc1ccncc1)C(O)O   O=C(Cc1ccncc1)[C](O)O + [H]   323
chloro            O=C(CCl)C(O)O         O=C(CCl)[C](O)O + [H]         322
H                 CC(=O)C(O)O           CC(=O)[C](O)O + [H]           326

substituent  molecule                  product                           bond dissociation enthalpy (kJ/mol)
allyl        C=CCC(NC(=C)C)C(=O)O      C=CC[C](NC(=C)C)C(=O)O + [H]      344
H            C=C(C)NCC(=O)O            C=C(C)N[CH]C(=O)O + [H]           331
2-oxopropyl  C=C(C)NC(CC(C)=O)C(=O)O   C=C(C)N[C](CC(C)=O)C(=O)O + [H]   350
chloro       C=C(C)NC(Cl)C(=O)O        C=C(C)N[C](Cl)C(=O)O + [H]        363
acetyl       C=C(C)NC(C(C)=O)C(=O)O    C=C(C)N[C](C(C)=O)C(=O)O + [H]    319
tert-butyl   C=C(C)NC(C(=O)O)C(C)(C)C  C=C(C)N[C](C(=O)O)C(C)(C)C + [H]  369

## Deprotonation enthalpy

substituent  molecule                      product                           deprotonation enthalpy (kJ/mol)
4-pyridyl    O=C(Cc1ccncc1)C(=O)CC(F)(F)F  O=C([CH-]C(F)(F)F)C(=O)Cc1ccncc1  1384
2-oxopropyl  CC(=O)CCC(=O)C(=O)CC(F)(F)F   CC(=O)CCC(=O)C(=O)[CH-]C(F)(F)F   1411
cyano        N#CCC(=O)C(=O)CC(F)(F)F       N#CCC(=O)C(=O)[CH-]C(F)(F)F       1362
2-furyl      O=C(Cc1ccco1)C(=O)CC(F)(F)F   O=C([CH-]C(F)(F)F)C(=O)Cc1ccco1   1399
H            CC(=O)C(=O)CC(F)(F)F          CC(=O)C(=O)[CH-]C(F)(F)F          1415
2-thienyl    O=C(Cc1cccs1)C(=O)CC(F)(F)F   O=C([CH-]C(F)(F)F)C(=O)Cc1cccs1   1397